Conformers (calculated, gas phase, atoms numbered as in the SMILES, hydrogens last, ±0.1 kcal/mol):

C=C(C)C(=S)Cc1ccc(C)cc1

conformer	shape	ΔE (kcal/mol)
1	C1-C2-C4-S5 -178°; C2-C4-C6-C7 -75°; C4-C6-C7-C8 -51°	0.00
2	C1-C2-C4-S5 180°; C2-C4-C6-C7 -75°; C4-C6-C7-C8 127°	0.00
3	C1-C2-C4-S5 179°; C2-C4-C6-C7 -73°; C4-C6-C7-C8 132°	0.01
4	C1-C2-C4-S5 -178°; C2-C4-C6-C7 -76°; C4-C6-C7-C8 130°	0.03

C=C(C)C(=S)Cc1ccc(Cl)cc1

conformer	shape	ΔE (kcal/mol)
1	C1-C2-C4-S5 -180°; C2-C4-C6-C7 75°; C4-C6-C7-C8 -130°	0.00
2	C1-C2-C4-S5 -32°; C2-C4-C6-C7 -64°; C4-C6-C7-C8 -46°	2.00

C=C(C)C(C)=S

conformer	shape	ΔE (kcal/mol)
1	C1-C2-C4-C5 0°	0.00
2	C1-C2-C4-C5 -149°	2.72

C=C(C)CC(=S)C1CCC1

conformer	shape	ΔE (kcal/mol)
1	C1-C2-C4-C5 117°; C2-C4-C5-S6 123°; C4-C5-C7-C8 -60°	0.00
2	C1-C2-C4-C5 -114°; C2-C4-C5-S6 -118°; C4-C5-C7-C8 -99°	0.26
3	C1-C2-C4-C5 -107°; C2-C4-C5-S6 -113°; C4-C5-C7-C8 163°	1.34
4	C1-C2-C4-C5 -123°; C2-C4-C5-S6 -106°; C4-C5-C7-C8 24°	2.09
5	C1-C2-C4-C5 -76°; C2-C4-C5-S6 117°; C4-C5-C7-C8 -162°	2.11

C=C(C)CC(=S)Oc1ccccc1

conformer	shape	ΔE (kcal/mol)
1	C1-C2-C4-C5 -117°; C2-C4-C5-S6 -108°; C4-C5-O7-C8 -178°; C5-O7-C8-C9 91°	0.00
2	C1-C2-C4-C5 -112°; C2-C4-C5-S6 -107°; C4-C5-O7-C8 -177°; C5-O7-C8-C9 87°	0.00
3	C1-C2-C4-C5 -100°; C2-C4-C5-S6 -95°; C4-C5-O7-C8 -174°; C5-O7-C8-C9 -89°	0.02
4	C1-C2-C4-C5 110°; C2-C4-C5-S6 -93°; C4-C5-O7-C8 -178°; C5-O7-C8-C9 -95°	0.40
5	C1-C2-C4-C5 10°; C2-C4-C5-S6 -98°; C4-C5-O7-C8 -177°; C5-O7-C8-C9 -93°	0.65

C=C(C)CC(=S)c1ccc([N+](=O)[O-])cc1

conformer	shape	ΔE (kcal/mol)
1	C1-C2-C4-C5 -128°; C2-C4-C5-S6 -117°; C4-C5-C7-C8 25°; C9-C10-N11-O12 2°	0.00
2	C1-C2-C4-C5 -131°; C2-C4-C5-S6 -115°; C4-C5-C7-C8 -162°; C9-C10-N11-O12 178°	0.00
3	C1-C2-C4-C5 -129°; C2-C4-C5-S6 -119°; C4-C5-C7-C8 26°; C9-C10-N11-O12 2°	0.01
4	C1-C2-C4-C5 8°; C2-C4-C5-S6 -98°; C4-C5-C7-C8 -13°; C9-C10-N11-O12 -179°	0.15